# Calculated geometry and vibrations (isolated molecules, Å, at the energy minimum)

## COC(=O)[C@H]1CCC[C@H](Cc2ccccc2)O1, C14H18O3

Harmonic vibrations (cm^-1): 24, 32, 38, 64, 85, 120, 154, 162, 206, 217, 234, 277, 337, 351, 353, 400, 411, 450, 470, 506, 524, 596, 609, 629, 653, 712, 760, 796, 818, 833, 851, 861, 884, 910, 925, 934, 964, 988, 988, 1004, 1019, 1030, 1050, 1066, 1076, 1095, 1116, 1135, 1155, 1172, 1179, 1186, 1199, 1213, 1227, 1232, 1248, 1262, 1293, 1315, 1326, 1336, 1355, 1362, 1374, 1383, 1391, 1402, 1426, 1476, 1482, 1487, 1491, 1496, 1496, 1504, 1509, 1534, 1632, 1655, 1803, 3018, 3024, 3040, 3049, 3050, 3065, 3068, 3087, 3091, 3100, 3117, 3147, 3168, 3170, 3179, 3185, 3193, 3206
Zero-point energy: 8.138 eV
Entropy at 298.15 K (vibrations below 60 cm^-1 counted as 60): 527.8 J/(mol K)
Rotational constants (GHz): 1.028, 0.230, 0.211

35
COC(=O)[C@H]1CCC[C@H](Cc2ccccc2)O1
C -1.149 3.810 -1.311
H -1.698 3.968 -2.228
H -0.576 -0.122 -0.350
O -0.291 -4.009 -0.808
C 1.918 -1.227 0.025
H -0.428 1.219 2.372
C -0.884 -4.485 -2.022
C 0.439 4.567 0.327
H 3.007 -1.189 0.018
H 1.713 0.201 1.627
C -0.182 -0.045 0.667
H 1.817 -2.347 1.856
H -0.682 -3.794 -2.837
C -1.341 2.642 -0.582
O -0.594 -1.201 1.405
C -0.091 -2.420 0.921
H -1.959 -4.587 -1.902
H -0.109 5.687 -1.421
H 1.776 -3.364 0.414
H 1.131 5.314 0.689
C 1.434 -2.421 0.836
H 1.615 0.923 0.020
H -2.040 1.895 -0.936
H -1.903 0.910 1.461
C -0.646 2.419 0.608
H 1.596 -1.331 -1.016
H -0.413 -3.176 1.639
C 1.332 0.052 0.612
C -0.256 4.776 -0.857
H -0.425 -5.448 -2.212
C 0.245 3.394 1.052
O -1.563 -2.170 -1.007
C -0.840 1.135 1.365
H 0.787 3.236 1.975
C -0.742 -2.810 -0.404

## COC(=O)[C@H]1CCC[C@@H](Cc2ccccc2)O1, C14H18O3

Harmonic vibrations (cm^-1): 23, 33, 49, 57, 95, 116, 141, 155, 181, 218, 259, 282, 306, 329, 335, 380, 412, 439, 458, 504, 520, 571, 601, 629, 686, 712, 762, 777, 824, 843, 860, 865, 878, 915, 929, 959, 965, 988, 991, 1005, 1019, 1043, 1051, 1073, 1084, 1115, 1122, 1140, 1158, 1172, 1182, 1186, 1202, 1218, 1233, 1235, 1238, 1242, 1292, 1308, 1332, 1334, 1360, 1369, 1373, 1380, 1391, 1408, 1424, 1474, 1480, 1481, 1488, 1489, 1496, 1502, 1510, 1534, 1632, 1654, 1819, 2960, 2982, 3026, 3032, 3042, 3043, 3065, 3083, 3088, 3094, 3109, 3147, 3164, 3178, 3180, 3190, 3200, 3207
Zero-point energy: 8.126 eV
Entropy at 298.15 K (vibrations below 60 cm^-1 counted as 60): 531.6 J/(mol K)
Rotational constants (GHz): 0.697, 0.285, 0.217

35
COC(=O)[C@H]1CCC[C@@H](Cc2ccccc2)O1
H -3.784 -3.086 0.563
H 0.910 1.705 -1.762
O -2.370 -1.459 -0.915
C 0.370 2.495 0.158
O -1.741 -3.278 0.247
C 2.364 -0.582 -1.103
C 1.322 0.204 -0.323
C -0.086 -1.667 -0.134
C -1.271 4.004 1.856
H 0.559 4.767 2.680
C 0.865 -2.576 -0.908
C -3.077 -3.771 0.102
C 0.923 3.352 1.108
H 0.138 -1.744 0.939
C 0.112 4.103 1.953
H -3.326 -3.883 -0.950
H 2.000 3.438 1.183
H 0.767 -3.600 -0.550
H 2.169 -0.444 -2.169
H 3.357 -0.181 -0.891
H 2.976 -2.643 -1.364
H -3.090 -4.731 0.604
C -1.529 -2.081 -0.328
H 0.575 -2.552 -1.961
C -1.021 2.403 0.067
C -1.833 3.151 0.910
C 2.291 -2.063 -0.746
H -2.908 3.068 0.829
H 1.541 0.131 0.753
C 1.260 1.667 -0.729
H -1.462 1.729 -0.655
H 2.274 2.071 -0.708
H -1.905 4.587 2.508
O 0.026 -0.334 -0.558
H 2.604 -2.200 0.293

## O=C(NCCO)OCBr, C4H8BrNO3

Harmonic vibrations (cm^-1): 27, 46, 62, 94, 170, 212, 298, 343, 365, 433, 470, 539, 556, 644, 686, 788, 822, 916, 962, 1000, 1066, 1110, 1135, 1174, 1258, 1269, 1293, 1313, 1340, 1386, 1406, 1474, 1478, 1480, 1514, 1567, 1792, 3001, 3059, 3084, 3122, 3134, 3224, 3667, 3725
Zero-point energy: 3.627 eV
Entropy at 298.15 K (vibrations below 60 cm^-1 counted as 60): 427.7 J/(mol K)
Rotational constants (GHz): 3.235, 0.413, 0.401

17
O=C(NCCO)OCBr
Br 2.719 3.061 0.275
H -0.459 0.400 -1.823
N -0.503 0.196 -0.842
C -1.828 -1.562 0.350
C 0.610 0.413 -0.126
H -2.874 -1.852 0.455
C -1.775 -0.153 -0.223
C 2.797 1.200 -0.288
O 0.735 0.259 1.069
H -2.529 -0.052 -1.001
O -1.254 -1.673 1.631
H 2.961 0.617 0.609
H 3.602 1.131 -1.005
H -0.466 -1.116 1.655
H -1.358 -2.251 -0.361
H -2.003 0.562 0.568
O 1.625 0.820 -0.944

## OCCOc1cccc(C(F)(F)F)c1, C9H9F3O2

Harmonic vibrations (cm^-1): 9, 49, 58, 104, 129, 143, 221, 243, 282, 329, 341, 371, 396, 446, 462, 497, 532, 588, 620, 652, 666, 711, 758, 809, 866, 879, 918, 927, 957, 996, 1014, 1075, 1091, 1113, 1124, 1137, 1177, 1183, 1211, 1239, 1274, 1278, 1314, 1352, 1373, 1391, 1412, 1444, 1484, 1506, 1509, 1536, 1652, 1658, 3021, 3030, 3080, 3115, 3196, 3210, 3223, 3232, 3832
Zero-point energy: 4.677 eV
Entropy at 298.15 K (vibrations below 60 cm^-1 counted as 60): 473.3 J/(mol K)
Rotational constants (GHz): 1.272, 0.337, 0.285

23
OCCOc1cccc(C(F)(F)F)c1
C -1.133 -0.203 -2.572
C 0.971 0.018 1.982
H 0.476 -0.938 2.174
F -3.683 0.844 -0.932
C -0.805 -0.177 -0.169
H 1.844 0.129 3.921
H 2.875 -0.626 2.698
F -3.737 -0.973 -2.082
C 2.167 0.186 2.883
H 2.154 0.136 -1.777
F -3.413 -1.051 0.047
H 0.263 0.835 2.138
C -1.638 -0.263 -1.284
H -1.796 -0.272 -3.422
H 0.654 -0.010 -3.745
H -1.234 -0.232 0.819
O 1.467 0.054 0.649
C 0.242 -0.057 -2.747
H 3.016 1.523 1.786
O 2.780 1.446 2.714
C 0.563 -0.030 -0.361
C -3.119 -0.366 -1.065
C 1.086 0.029 -1.655

## CCCO/C=C/[Si](C)(C)C, C8H18OSi

Harmonic vibrations (cm^-1): 35, 40, 87, 92, 130, 156, 169, 177, 181, 184, 192, 203, 245, 261, 305, 330, 335, 435, 572, 643, 675, 700, 700, 752, 758, 769, 816, 820, 860, 864, 898, 909, 933, 958, 991, 1086, 1137, 1178, 1201, 1260, 1279, 1286, 1286, 1294, 1315, 1378, 1385, 1418, 1426, 1458, 1460, 1462, 1471, 1471, 1479, 1487, 1504, 1517, 1521, 1643, 3008, 3025, 3026, 3028, 3043, 3043, 3059, 3088, 3106, 3108, 3110, 3112, 3113, 3114, 3116, 3135, 3150, 3184
Zero-point energy: 6.642 eV
Entropy at 298.15 K (vibrations below 60 cm^-1 counted as 60): 503.7 J/(mol K)
Rotational constants (GHz): 2.390, 0.396, 0.392

28
CCCO/C=C/[Si](C)(C)C
C -3.309 -0.733 -0.043
H -1.479 -1.142 -2.721
H -2.409 -3.784 0.509
H 3.625 4.204 0.124
H -3.392 0.159 -0.665
H -1.699 -2.866 1.835
O 1.673 0.863 -0.376
H 0.661 -0.294 -1.642
H 0.868 1.898 1.213
H -0.265 -0.055 1.277
H 2.640 3.226 -0.963
H 3.116 2.640 2.006
C -0.299 -0.403 0.250
H -0.655 -3.637 0.643
C 0.641 0.022 -0.607
C -1.425 -2.018 -2.073
H 1.884 4.092 0.372
H -2.213 -2.706 -2.384
C 2.970 2.321 0.972
H 1.931 0.545 1.642
H -4.125 -1.408 -0.309
H 3.866 1.773 0.678
Si -1.648 -1.559 -0.275
H -0.468 -2.511 -2.248
C -1.597 -3.105 0.775
H -3.454 -0.429 0.995
C 2.770 3.532 0.072
C 1.792 1.376 0.945

## NS(=O)(=O)COc1ccc(F)cn1, C6H7FN2O3S

Harmonic vibrations (cm^-1): 35, 44, 50, 127, 187, 201, 256, 301, 330, 376, 405, 415, 442, 471, 486, 523, 541, 578, 605, 646, 750, 754, 765, 844, 866, 911, 929, 975, 986, 1035, 1086, 1105, 1126, 1187, 1248, 1271, 1280, 1298, 1335, 1359, 1421, 1425, 1453, 1523, 1590, 1640, 1661, 3095, 3172, 3203, 3214, 3228, 3548, 3665
Zero-point energy: 3.841 eV
Entropy at 298.15 K (vibrations below 60 cm^-1 counted as 60): 453.3 J/(mol K)
Rotational constants (GHz): 1.981, 0.348, 0.332

20
NS(=O)(=O)COc1ccc(F)cn1
O 1.972 -3.090 1.003
C -0.010 -1.874 -0.104
N 2.427 -2.060 -1.208
O -0.334 -0.766 -0.900
H -1.804 1.390 2.633
H -1.391 3.597 -1.006
O 2.088 -0.599 0.770
C -1.303 2.670 -0.460
C -0.762 0.364 -0.262
H 2.950 -2.920 -1.277
H 2.953 -1.244 -1.478
N -1.096 0.311 1.007
S 1.738 -1.888 0.269
H -0.524 -1.866 0.855
H -0.227 -2.776 -0.668
F -2.097 3.716 1.500
H -0.548 1.475 -2.091
C -1.538 1.436 1.587
C -1.650 2.613 0.883
C -0.843 1.513 -1.054